Calculated heats of reaction (gas phase, 298.15 K, machine-learned potential, ±2 kJ/mol):

reaction: type | ΔH (kJ/mol) | Gibbs energy of reaction (kJ/mol) | log10 K
- C=CCCCC1CC1 + hydrogen chloride, Cl = CC(Cl)CCCC1CC1: addition of hydrogen chloride to the C=C bond | -75.8 | -30.3 | 5.3
- C=CCCCC=O + hydrogen, [H][H] = C=CCCCCO: hydrogenation of the C=O bond | -66.5 | -31.7 | 5.6